## Computed conformers (gas phase, atoms numbered as in the SMILES, hydrogens last, from a machine-learned potential, ±0.4 kJ/mol)

### COC(=S)CO

conformer  shape                                                   energy above the lowest (kJ/mol)
1          C1-O2-C3-S4 0°; O2-C3-C5-O6 -180°; C3-C5-O6-H12 0°      0.00
2          C1-O2-C3-S4 -2°; O2-C3-C5-O6 -31°; C3-C5-O6-H12 47°     11.07
3          C1-O2-C3-S4 -179°; O2-C3-C5-O6 -179°; C3-C5-O6-H12 -1°  30.51

### COC(=S)CP(C)C

conformer  shape                                                  energy above the lowest (kJ/mol)
1          C1-O2-C3-S4 1°; O2-C3-C5-P6 90°; C3-C5-P6-C7 64°       0.00
2          C1-O2-C3-S4 -2°; O2-C3-C5-P6 -86°; C3-C5-P6-C7 179°    3.80
3          C1-O2-C3-S4 0°; O2-C3-C5-P6 89°; C3-C5-P6-C7 -75°      7.23
4          C1-O2-C3-S4 176°; O2-C3-C5-P6 -79°; C3-C5-P6-C7 -174°  33.96

### COC(=S)Cc1cccs1

conformer  shape                                                energy above the lowest (kJ/mol)
1          C1-O2-C3-S4 2°; O2-C3-C5-C6 76°; C3-C5-C6-C7 100°    0.00
2          C1-O2-C3-S4 2°; O2-C3-C5-C6 80°; C3-C5-C6-C7 88°     0.27
3          C1-O2-C3-S4 -176°; O2-C3-C5-C6 74°; C3-C5-C6-C7 31°  31.53

### COCC(=S)OCC(N)=O

conformer  shape                                                                                      energy above the lowest (kJ/mol)
1          C1-O2-C3-C4 -71°; O2-C3-C4-S5 151°; C3-C4-O6-C7 -179°; C4-O6-C7-C8 -177°; O6-C7-C8-N9 2°   0.00
2          C1-O2-C3-C4 -179°; O2-C3-C4-S5 -159°; C3-C4-O6-C7 180°; C4-O6-C7-C8 173°; O6-C7-C8-N9 -6°  3.39
3          C1-O2-C3-C4 -70°; O2-C3-C4-S5 155°; C3-C4-O6-C7 177°; C4-O6-C7-C8 -71°; O6-C7-C8-N9 159°   6.67
4          C1-O2-C3-C4 -74°; O2-C3-C4-S5 162°; C3-C4-O6-C7 -176°; C4-O6-C7-C8 85°; O6-C7-C8-N9 14°    7.93

### COCC(=S)OCF

conformer  shape                                                                     energy above the lowest (kJ/mol)
1          C1-O2-C3-C4 69°; O2-C3-C4-S5 -150°; C3-C4-O6-C7 -179°; C4-O6-C7-F8 80°    0.00
2          C1-O2-C3-C4 -68°; O2-C3-C4-S5 141°; C3-C4-O6-C7 -177°; C4-O6-C7-F8 80°    0.82
3          C1-O2-C3-C4 -70°; O2-C3-C4-S5 152°; C3-C4-O6-C7 -179°; C4-O6-C7-F8 -177°  1.59
4          C1-O2-C3-C4 -176°; O2-C3-C4-S5 -136°; C3-C4-O6-C7 179°; C4-O6-C7-F8 -82°  4.42
5          C1-O2-C3-C4 66°; O2-C3-C4-S5 73°; C3-C4-O6-C7 177°; C4-O6-C7-F8 -81°      6.98

### COCCC(=S)OCC#N

conformer  shape                                                                                      energy above the lowest (kJ/mol)
1          C1-O2-C3-C4 -176°; O2-C3-C4-C5 62°; C3-C4-C5-S6 64°; C4-C5-O7-C8 179°; C5-O7-C8-C9 79°     0.00
2          C1-O2-C3-C4 179°; O2-C3-C4-C5 -58°; C3-C4-C5-S6 129°; C4-C5-O7-C8 179°; C5-O7-C8-C9 -178°  0.19
3          C1-O2-C3-C4 -72°; O2-C3-C4-C5 -54°; C3-C4-C5-S6 -81°; C4-C5-O7-C8 -174°; C5-O7-C8-C9 176°  2.17
4          C1-O2-C3-C4 179°; O2-C3-C4-C5 178°; C3-C4-C5-S6 97°; C4-C5-O7-C8 176°; C5-O7-C8-C9 -76°    2.89
5          C1-O2-C3-C4 180°; O2-C3-C4-C5 179°; C3-C4-C5-S6 99°; C4-C5-O7-C8 179°; C5-O7-C8-C9 -180°   3.05